## Heats of reaction, computed (gas phase, 298.15 K, machine-learned potential, ±0.03 eV)

reaction                                                                      heat of reaction (eV)  ΔG (eV)  log10 K
CC(C)C1CC1(C)Cl + Cl (hydrogen chloride) = CC(C)C1CC1C + ClCl (chlorine)      1.324                  1.287    -21.7
CCC(C)C(C)C = CC(C)C1CC1C + [H][H] (hydrogen)                                 1.431                  1.076    -18.2
CC (ethane) + CCC1CC1C = CC(C)C1CC1C + C (methane)                            -0.205                 -0.160   2.7
CC1CC1C(C)(C)Cl + Cl (hydrogen chloride) = CC(C)C1CC1C + ClCl (chlorine)      1.435                  1.388    -23.5
CC(C)(Cl)C1CCCCS1 + Cl (hydrogen chloride) = CC(C)C1CCCCS1 + ClCl (chlorine)  1.430                  1.381    -23.3
CC(C)C1CC(Cl)CCS1 + Cl (hydrogen chloride) = CC(C)C1CCCCS1 + ClCl (chlorine)  1.383                  1.351    -22.8
CC1CCCCS1 + CCC (propane) = CC(C)C1CCCCS1 + C (methane)                       -0.126                 -0.047   0.8
CC (ethane) + CCC1CCCCS1 = CC(C)C1CCCCS1 + C (methane)                        -0.136                 -0.088   1.5
CC(C)C1CCCS(=O)C1 + O (water) = CC(C)C1CCCSC1 + OO (hydrogen peroxide)        2.308                  2.244    -37.9
CC (ethane) + CCC1CCCSC1 = CC(C)C1CCCSC1 + C (methane)                        -0.122                 -0.071   1.2
CC(C)(Cl)C1CCCSC1 + Cl (hydrogen chloride) = CC(C)C1CCCSC1 + ClCl (chlorine)  1.435                  1.391    -23.5
CC(C)C1CCC(Cl)SC1 + Cl (hydrogen chloride) = CC(C)C1CCCSC1 + ClCl (chlorine)  1.316                  1.286    -21.7